Bond dissociation enthalpy by substituent (computed, gas phase, 298.15 K, from a machine-learned potential, ±0.4 kcal/mol):

substituent,molecule,product,bond dissociation enthalpy (kcal/mol)
vinyl,C=CC(C)(C)CS,C=C[C](C)C + [CH2]S,67.1
formyl,CC(C)(C=O)CS,C[C](C)C=O + [CH2]S,70.1
phenyl,CC(C)(CS)c1ccccc1,C[C](C)c1ccccc1 + [CH2]S,70.5
ethynyl,C#CC(C)(C)CS,C#C[C](C)C + [CH2]S,70.7
acetyl,CC(=O)C(C)(C)CS,C[C](C)C(C)=O + [CH2]S,72.2
cyano,CC(C)(C#N)CS,C[C](C)C#N + [CH2]S,73.3
carboxy,CC(C)(CS)C(=O)O,C[C](C)C(=O)O + [CH2]S,73.8
methoxycarbonyl,COC(=O)C(C)(C)CS,COC(=O)[C](C)C + [CH2]S,74.3
dimethylamino,CN(C)C(C)(C)CS,C[C](C)N(C)C + [CH2]S,75.1
carbamoyl,CC(C)(CS)C(N)=O,C[C](C)C(N)=O + [CH2]S,75.8
methylthio,CSC(C)(C)CS,CS[C](C)C + [CH2]S,76.9
amino,CC(C)(N)CS,C[C](C)N + [CH2]S,76.9
nitro,CC(C)(CS)[N+](=O)[O-],C[C](C)[N+](=O)[O-] + [CH2]S,77.6
tert-butyl,CC(C)(C)C(C)(C)CS,C[C](C)C(C)(C)C + [CH2]S,77.7
mercapto,CC(C)(S)CS,C[C](C)S + [CH2]S,77.8
cyclopropyl,CC(C)(CS)C1CC1,C[C](C)C1CC1 + [CH2]S,79.0
methoxy,COC(C)(C)CS,CO[C](C)C + [CH2]S,79.3
isopropyl,CC(C)C(C)(C)CS,C[C](C)C(C)C + [CH2]S,79.7
acetamido,CC(=O)NC(C)(C)CS,C[C](C)NC(C)=O + [CH2]S,79.8
methylsulfonyl,CC(C)(CS)S(C)(=O)=O,C[C](C)S(C)(=O)=O + [CH2]S,80.2
ethyl,CCC(C)(C)CS,CC[C](C)C + [CH2]S,81.0
methyl,CC(C)(C)CS,C[C](C)C + [CH2]S,81.1
chloro,CC(C)(Cl)CS,C[C](C)Cl + [CH2]S,81.1
hydroxy,CC(C)(O)CS,C[C](C)O + [CH2]S,81.4
trifluoromethyl,CC(C)(CS)C(F)(F)F,C[C](C)C(F)(F)F + [CH2]S,81.5
benzyl,CC(C)(CS)Cc1ccccc1,C[C](C)Cc1ccccc1 + [CH2]S,81.6
bromo,CC(C)(Br)CS,C[C](C)Br + [CH2]S,81.9
H,CC(C)CS,C[CH]C + [CH2]S,82.0
hydroxymethyl,CC(C)(CO)CS,C[C](C)CO + [CH2]S,82.2
aminomethyl,CC(C)(CN)CS,C[C](C)CN + [CH2]S,82.4
acetoxy,CC(=O)OC(C)(C)CS,C[C](C)OC(C)=O + [CH2]S,82.6
fluoro,CC(C)(F)CS,C[C](C)F + [CH2]S,83.9

substituent,molecule,product,bond dissociation enthalpy (kcal/mol)
bromo,Nc1ccc(C(Br)CBr)cc1,Nc1ccc([C](Br)CBr)cc1 + [H],85.8
dihydroxyboryl,Nc1ccc(C(Br)CB(O)O)cc1,Nc1ccc([C](Br)CB(O)O)cc1 + [H],86.3
methoxy,COCC(Br)c1ccc(N)cc1,COC[C](Br)c1ccc(N)cc1 + [H],87.1
isopropyl,CC(C)CC(Br)c1ccc(N)cc1,CC(C)C[C](Br)c1ccc(N)cc1 + [H],87.3
H,CC(Br)c1ccc(N)cc1,C[C](Br)c1ccc(N)cc1 + [H],87.4
difluoromethyl,Nc1ccc(C(Br)CC(F)F)cc1,Nc1ccc([C](Br)CC(F)F)cc1 + [H],87.4
carboxymethyl,Nc1ccc(C(Br)CCC(=O)O)cc1,Nc1ccc([C](Br)CCC(=O)O)cc1 + [H],87.9
hydroxy,Nc1ccc(C(Br)CO)cc1,Nc1ccc([C](Br)CO)cc1 + [H],89.5

substituent,molecule,product,bond dissociation enthalpy (kcal/mol)
tert-butyl,CC(C)(C)CSCCO,CC(C)(C)C[S] + [CH2]CO,74.5
dimethylamino,CN(C)CSCCO,CN(C)C[S] + [CH2]CO,74.6
isopropyl,CC(C)CSCCO,CC(C)C[S] + [CH2]CO,74.7
H,CSCCO,C[S] + [CH2]CO,74.8
ethyl,CCCSCCO,CCC[S] + [CH2]CO,74.9
aminomethyl,NCCSCCO,NCC[S] + [CH2]CO,75.0
carboxymethyl,O=C(O)CCSCCO,O=C(O)CC[S] + [CH2]CO,75.1
methyl,CCSCCO,CC[S] + [CH2]CO,75.1
hydroxymethyl,OCCSCCO,[CH2]CO + OCC[S],75.4
cyclobutyl,OCCSCC1CCC1,[CH2]CO + [S]CC1CCC1,75.4
trifluoromethyl,OCCSCC(F)(F)F,[CH2]CO + FC(F)(F)C[S],75.5
vinyl,C=CCSCCO,C=CC[S] + [CH2]CO,75.5
acetoxy,CC(=O)OCSCCO,CC(=O)OC[S] + [CH2]CO,75.7
cyclopropyl,OCCSCC1CC1,[CH2]CO + [S]CC1CC1,75.7
benzyl,OCCSCCc1ccccc1,[CH2]CO + [S]CCc1ccccc1,75.9
mercapto,OCCSCS,[CH2]CO + [S]CS,76.1
methylthio,CSCSCCO,CSC[S] + [CH2]CO,76.1
fluoro,OCCSCF,[CH2]CO + FC[S],76.2
chloro,OCCSCCl,[CH2]CO + [S]CCl,76.4
bromo,OCCSCBr,[CH2]CO + [S]CBr,76.6
carbamoyl,NC(=O)CSCCO,NC(=O)C[S] + [CH2]CO,76.6
formyl,O=CCSCCO,O=CC[S] + [CH2]CO,76.8
ethynyl,C#CCSCCO,C#CC[S] + [CH2]CO,77.2
hydroxy,OCCSCO,[CH2]CO + OC[S],77.2
phenyl,OCCSCc1ccccc1,[CH2]CO + [S]Cc1ccccc1,77.4
amino,NCSCCO,NC[S] + [CH2]CO,77.4
methoxy,COCSCCO,COC[S] + [CH2]CO,77.5
acetamido,CC(=O)NCSCCO,CC(=O)NC[S] + [CH2]CO,77.5
carboxy,O=C(O)CSCCO,O=C(O)C[S] + [CH2]CO,77.6
nitro,O=[N+]([O-])CSCCO,O=[N+]([O-])C[S] + [CH2]CO,77.6
cyano,N#CCSCCO,N#CC[S] + [CH2]CO,77.6
acetyl,CC(=O)CSCCO,CC(=O)C[S] + [CH2]CO,77.7
methoxycarbonyl,COC(=O)CSCCO,COC(=O)C[S] + [CH2]CO,77.9
methylsulfonyl,CS(=O)(=O)CSCCO,CS(=O)(=O)C[S] + [CH2]CO,78.9